**Heats of reaction, calculated (gas phase, 298.15 K, machine-learned potential, ±0.9 kcal/mol)**

reaction: type | ΔH (kcal/mol) | Gibbs energy of reaction (kcal/mol)
O=C(NCC1CC1)c1cccc(S)c1 + hydrogen ([H][H]) = CC(C)CNC(=O)c1cccc(S)c1: opening of the three-membered ring with hydrogen | -38.2 | -30.2
O=C(NCC1CC1)c1cccc(S)c1 + hydrogen ([H][H]) = CCCCNC(=O)c1cccc(S)c1: opening of the three-membered ring with hydrogen | -36.1 | -28.5
O=C(NCC1CC1)c1cccc(S)c1 + methane (C) = methylcyclopropane (CC1CC1) + CNC(=O)c1cccc(S)c1: exchange of groups with methane | 5.0 | 2.0
O=C(NCC1CC1)c1cccc(S)c1 + chlorine (ClCl) = O=C(NCC1CC1)c1cc(S)cc(Cl)c1 + hydrogen chloride (Cl): chlorination of the aromatic ring | -28.9 | -28.3
O=C(NCC1CC1)c1cccc(S)c1 + nitric acid (O[N+](=O)[O-]) = O=C(NCC1CC1)c1cccc(S)c1[N+](=O)[O-] + water (O): nitration of the aromatic ring with nitric acid | -23.9 | -22.2
O=C(NCC1CC1)c1cccc(S)c1 + water (O) = aminomethylcyclopropane (NCC1CC1) + O=C(O)c1cccc(S)c1: hydrolysis of the C(=O)-N bond | 5.9 | 4.1
O=C(NCC1CC1)c1cccc(S)c1 + chlorine (ClCl) = O=C(NCC1CC1)c1ccc(Cl)c(S)c1 + hydrogen chloride (Cl): chlorination of the aromatic ring | -29.0 | -28.7
O=C(NCC1CC1)c1cccc(S)c1 + chlorine (ClCl) = O=C(NCC1(Cl)CC1)c1cccc(S)c1 + hydrogen chloride (Cl): chlorination of a saturated carbon | -31.1 | -30.1
O=C(NCCO)c1cccc(-c2ccccc2)c1 + chlorine (ClCl) = O=C(NCCO)c1cccc(-c2ccc(Cl)cc2)c1 + hydrogen chloride (Cl): chlorination of the aromatic ring | -29.3 | -28.6
O=C(NCCO)c1cccc(-c2ccccc2)c1 + methane (C) = CCNC(=O)c1cccc(-c2ccccc2)c1 + methanol (CO): exchange of groups with methane | 7.4 | 4.7
O=C(NCCO)c1cccc(-c2ccccc2)c1 + methane (C) = ethanol (CCO) + CNC(=O)c1cccc(-c2ccccc2)c1: exchange of groups with methane | 6.3 | 2.9
O=C(NCCO)c1cccc(-c2ccccc2)c1 + chlorine (ClCl) = O=C(NCC(O)Cl)c1cccc(-c2ccccc2)c1 + hydrogen chloride (Cl): chlorination of a saturated carbon | -35.8 | -34.4
O=C(NCCO)c1cccc(-c2ccccc2)c1 + nitric acid (O[N+](=O)[O-]) = O=C(NCCO)c1cccc(-c2cccc([N+](=O)[O-])c2)c1 + water (O): nitration of the aromatic ring with nitric acid | -30.4 | -28.6
O=C(NCCO)c1cccc(-c2ccccc2)c1 + chlorine (ClCl) = O=C(NC(Cl)CO)c1cccc(-c2ccccc2)c1 + hydrogen chloride (Cl): chlorination of a saturated carbon | -28.9 | -28.1
O=C(NCCO)c1cccc(-c2ccccc2)c1 = C=CNC(=O)c1cccc(-c2ccccc2)c1 + water (O): loss of water | 7.1 | -4.4
O=C(NCCO)c1cccc(-c2ccccc2)c1 + chlorine (ClCl) = O=C(NCCO)c1cccc(-c2cccc(Cl)c2)c1 + hydrogen chloride (Cl): chlorination of the aromatic ring | -29.4 | -28.6
O=C(NCCO)c1cccc(Br)c1 + nitric acid (O[N+](=O)[O-]) = O=C(NCCO)c1cccc(Br)c1[N+](=O)[O-] + water (O): nitration of the aromatic ring with nitric acid | -21.5 | -19.8
O=C(NCCO)c1cccc(Br)c1 = C=CNC(=O)c1cccc(Br)c1 + water (O): loss of water | 7.0 | -4.6
O=C(NCCO)c1cccc(Br)c1 + water (O) = ethanolamine (NCCO) + O=C(O)c1cccc(Br)c1: hydrolysis of the C(=O)-N bond | 5.2 | 3.5
O=C(NCCO)c1cccc(Br)c1 + hydrogen chloride (Cl) = O=C(NCCO)c1cccc(Cl)c1 + hydrogen bromide (Br): exchange of bromine for chlorine | 0.9 | 0.9
O=C(NCCO)c1cccc(Br)c1 = O=CCNC(=O)c1cccc(Br)c1 + hydrogen ([H][H]): loss of hydrogen from the alcohol | 17.8 | 8.8
O=C(NCCO)c1cccc(Br)c1 + methane (C) = CCNC(=O)c1cccc(Br)c1 + methanol (CO): exchange of groups with methane | 6.9 | 4.2
O=C(NCCO)c1cccc(Br)c1 + chlorine (ClCl) = O=C(NC(Cl)CO)c1cccc(Br)c1 + hydrogen chloride (Cl): chlorination of a saturated carbon | -32.0 | -31.3
O=C(NCCO)c1cccc(Br)c1 + chlorine (ClCl) = O=C(NCCO)c1ccc(Cl)c(Br)c1 + hydrogen chloride (Cl): chlorination of the aromatic ring | -27.2 | -26.5
O=C(NCCO)c1cccc(C(F)(F)F)c1 + water (O) = ethanolamine (NCCO) + O=C(O)c1cccc(C(F)(F)F)c1: hydrolysis of the C(=O)-N bond | 5.3 | 3.6
O=C(NCCO)c1cccc(C(F)(F)F)c1 + nitric acid (O[N+](=O)[O-]) = O=C(NCCO)c1cccc(C(F)(F)F)c1[N+](=O)[O-] + water (O): nitration of the aromatic ring with nitric acid | -19.5 | -17.7
O=C(NCCO)c1cccc(C(F)(F)F)c1 = C=CNC(=O)c1cccc(C(F)(F)F)c1 + water (O): loss of water | 7.1 | -4.5
O=C(NCCO)c1cccc(C(F)(F)F)c1 + methane (C) = Cc1cccc(C(=O)NCCO)c1 + fluoroform (FC(F)F): exchange of groups with methane | 4.4 | 1.8
O=C(NCCO)c1cccc(C(F)(F)F)c1 = O=CCNC(=O)c1cccc(C(F)(F)F)c1 + hydrogen ([H][H]): loss of hydrogen from the alcohol | 18.0 | 8.8
O=C(NCCO)c1cccc(C(F)(F)F)c1 + methane (C) = ethanol (CCO) + CNC(=O)c1cccc(C(F)(F)F)c1: exchange of groups with methane | 5.9 | 2.5
O=C(NCCO)c1cccc(C(F)(F)F)c1 + chlorine (ClCl) = O=C(NC(Cl)CO)c1cccc(C(F)(F)F)c1 + hydrogen chloride (Cl): chlorination of a saturated carbon | -28.2 | -27.5
O=C(NCCO)c1cccc(C(F)(F)F)c1 + chlorine (ClCl) = O=C(NCCO)c1cc(Cl)cc(C(F)(F)F)c1 + hydrogen chloride (Cl): chlorination of the aromatic ring | -27.8 | -27.6